# Computed vibrations (gas phase, harmonic)

## CC/C=C(/O)Cc1ccc(OC)cc1, C12H16O2

Harmonic vibrations (cm^-1): 13, 39, 57, 68, 101, 151, 166, 191, 234, 261, 290, 330, 370, 388, 419, 424, 427, 462, 507, 519, 531, 621, 647, 720, 771, 782, 822, 827, 832, 856, 870, 934, 947, 958, 973, 1032, 1050, 1084, 1095, 1120, 1138, 1167, 1183, 1197, 1213, 1227, 1233, 1268, 1288, 1309, 1329, 1335, 1352, 1356, 1411, 1442, 1454, 1480, 1481, 1498, 1504, 1506, 1515, 1518, 1554, 1630, 1664, 1738, 3020, 3032, 3034, 3059, 3083, 3087, 3110, 3114, 3117, 3127, 3156, 3167, 3186, 3204, 3219, 3821
Zero-point energy: 6.969 eV
Entropy at 298.15 K (vibrations below 60 cm^-1 counted as 60): 500.7 J/(mol K)
Rotational constants (GHz): 1.260, 0.345, 0.298

## CC/C=C(/O)Cc1ccccc1, C11H14O

Harmonic vibrations (cm^-1): 12, 45, 68, 96, 151, 201, 240, 267, 346, 389, 410, 424, 460, 484, 487, 529, 629, 651, 711, 747, 782, 828, 838, 858, 861, 926, 934, 958, 987, 1004, 1019, 1050, 1052, 1094, 1097, 1136, 1166, 1174, 1200, 1226, 1230, 1269, 1307, 1328, 1335, 1356, 1365, 1411, 1442, 1482, 1488, 1498, 1504, 1515, 1532, 1633, 1653, 1738, 3033, 3036, 3062, 3083, 3110, 3116, 3119, 3128, 3167, 3180, 3189, 3197, 3207, 3824
Zero-point energy: 6.080 eV
Entropy at 298.15 K (vibrations below 60 cm^-1 counted as 60): 449.4 J/(mol K)
Rotational constants (GHz): 1.368, 0.651, 0.500

## CC/C=C(\O)Cc1ccccc1, C11H14O

Harmonic vibrations (cm^-1): 16, 28, 55, 80, 149, 192, 239, 281, 312, 340, 354, 411, 429, 477, 545, 579, 629, 669, 713, 755, 785, 810, 845, 864, 879, 918, 938, 963, 991, 1008, 1019, 1050, 1054, 1095, 1099, 1133, 1173, 1194, 1199, 1213, 1225, 1286, 1305, 1332, 1341, 1348, 1370, 1404, 1411, 1474, 1490, 1495, 1505, 1512, 1532, 1633, 1653, 1764, 3033, 3034, 3035, 3095, 3096, 3114, 3117, 3170, 3170, 3173, 3187, 3197, 3208, 3804
Zero-point energy: 6.075 eV
Entropy at 298.15 K (vibrations below 60 cm^-1 counted as 60): 454.6 J/(mol K)
Rotational constants (GHz): 2.074, 0.458, 0.415

## CCC/C(O)=C/C(F)(F)F, C6H9F3O

Harmonic vibrations (cm^-1): 19, 50, 68, 128, 186, 224, 287, 335, 343, 374, 433, 520, 551, 556, 604, 676, 708, 772, 802, 861, 881, 903, 938, 1059, 1101, 1116, 1121, 1174, 1194, 1250, 1289, 1296, 1359, 1377, 1403, 1422, 1448, 1483, 1500, 1509, 1511, 1737, 3037, 3048, 3056, 3090, 3105, 3117, 3121, 3229, 3811
Zero-point energy: 4.041 eV
Entropy at 298.15 K (vibrations below 60 cm^-1 counted as 60): 424.9 J/(mol K)
Rotational constants (GHz): 2.445, 0.689, 0.647